Torsional profiles, calculated (gas phase, the rest relaxed at each angle, atoms numbered as in the SMILES, hydrogens last, ±0.1 kcal/mol)

**NCn1cccc1**

N1-C2-N3-C4 angle (degrees)	relative energy (kcal/mol)
-150	1.4
-120	0.6
-90	0.0
-60	0.6
-30	1.7
0	2.3
30	1.7
60	0.6
90	0.0
120	0.6
150	1.4
180	2.3

**N=C=NCCCl**

N3-C4-C5-Cl6 angle (degrees)	relative energy (kcal/mol)
-150	2.4
-120	4.5
-90	1.5
-60	0.0
-30	4.0
0	7.0
30	4.0
60	0.0
90	1.5
120	4.5
150	2.4
180	0.8

**C#CCC[N+](=O)[O-]**

C3-C4-N5-O6 angle (degrees)	relative energy (kcal/mol)
-150	0.1
-120	0.1
-90	0.2
-60	0.1
-30	0.1
0	0.0
30	0.1
60	0.1
90	0.2
120	0.1
150	0.1
180	0.0